Binding of pairs of molecules (computed, isolated molecules, best geometry found, against the relaxed molecules far apart, machine-learned potential, ±0.1 kcal/mol)

pair,interaction energy (kcal/mol),closest contact
CC(C)C=C=O with hydrogen bromide (Br),-3.0,C···H 2.30 Å
CC#CC(C)C with hydrogen sulfide (S),-3.3,C···H 2.48 Å
N-methylacetamide (CNC(C)=O) with fluoromethane (CF),-4.1,H···F 2.08 Å
OC(O)CF with acetylene (C#C),-4.5,H···C 2.40 Å
hydrogen bromide (Br) with c1cnc[nH]1,-9.0,H···N 1.67 Å
cyanide ([C-]#N) with ethylene glycol (OCCO),-22.4,C···H 1.78 Å